# Calculated geometry (isolated molecules, Å, at the energy minimum)

## CO[C@@H]1S[C@@H](S(N)(=O)=O)NC[C@@]1(C)N[C@H](N)c1cnccn1, C11H20N6O3S2

Rotational constants (GHz): 0.328, 0.203, 0.153

42
CO[C@@H]1S[C@@H](S(N)(=O)=O)NC[C@@]1(C)N[C@H](N)c1cnccn1
C -0.4683 -3.5925 2.4812
O -0.6795 -2.2839 1.9788
C -0.3048 -2.1404 0.6386
S 1.5216 -2.1618 0.4352
C 1.7684 -0.6013 1.3622
S 3.5166 -0.1936 1.3085
N 3.6823 1.0727 2.3196
O 3.7641 0.2903 -0.0092
O 4.2462 -1.2773 1.8733
N 1.0422 0.5361 0.8764
C -0.4045 0.3507 0.9158
C -0.9290 -0.8434 0.0891
C -2.4421 -0.9153 0.2502
N -0.5767 -0.8272 -1.3274
C -1.2121 0.0996 -2.2461
N -0.6686 -0.2342 -3.5549
C -0.9412 1.5682 -1.9777
C 0.3380 2.1133 -2.1310
N 0.6125 3.3807 -1.8325
C -0.4153 4.1130 -1.3925
C -1.6926 3.5867 -1.2671
N -1.9651 2.3104 -1.5551
H -1.0303 -4.3230 1.8939
H 0.5908 -3.8525 2.4601
H -0.8289 -3.5957 3.5050
H -0.6547 -2.9824 0.0327
H 1.5075 -0.7847 2.4055
H 3.0851 1.8483 2.0661
H 3.6128 0.8094 3.2916
H 1.3571 0.7554 -0.0634
H -0.8751 1.2708 0.5755
H -0.6960 0.1993 1.9562
H -2.8459 -1.7297 -0.3522
H -2.6944 -1.0903 1.2927
H -2.9076 0.0176 -0.0674
H 0.4274 -0.8270 -1.4660
H -2.2938 -0.0303 -2.1657
H -0.8604 -1.2085 -3.7502
H -1.1075 0.3244 -4.2752
H 1.1496 1.5035 -2.5080
H -0.2117 5.1447 -1.1401
H -2.5161 4.2000 -0.9264

## CO[C@@H]1S[C@@H](S(N)(=O)=O)NC[C@]1(C)N[C@@H](N)c1cnccn1, C11H20N6O3S2

Rotational constants (GHz): 0.602, 0.135, 0.129

42
CO[C@@H]1S[C@@H](S(N)(=O)=O)NC[C@]1(C)N[C@@H](N)c1cnccn1
C 2.5276 1.5141 -1.1496
O 1.4930 0.5878 -0.8612
C 0.6486 1.0073 0.1647
S 1.4955 0.6674 1.7691
C 0.1672 1.1530 2.8822
S 0.1180 2.9582 3.1197
N 1.5395 3.2447 3.8842
O 0.1053 3.6113 1.8448
O -0.9201 3.2089 4.0744
N -1.1064 0.6167 2.5144
C -1.5998 0.9257 1.1723
C -0.7156 0.2959 0.0884
C -1.3338 0.6314 -1.2658
N -0.7153 -1.1392 0.3541
C 0.2309 -2.0162 -0.3209
N 0.2774 -3.2310 0.4887
C -0.1901 -2.3144 -1.7445
C -1.5287 -2.5440 -2.0815
N -1.9098 -2.8897 -3.3075
C -0.9303 -3.0046 -4.2108
C 0.3981 -2.7834 -3.8831
N 0.7801 -2.4403 -2.6490
H 2.1078 2.4871 -1.4152
H 3.0797 1.1097 -1.9918
H 3.1986 1.6356 -0.2972
H 0.4821 2.0865 0.1096
H 0.4492 0.7847 3.8687
H 1.3974 3.7922 4.7203
H 2.2483 3.6160 3.2696
H -1.7939 0.8468 3.2197
H -2.5913 0.4834 1.0910
H -1.6794 2.0007 0.9831
H -0.7260 0.2539 -2.0839
H -1.4176 1.7132 -1.3795
H -2.3288 0.1941 -1.3338
H -0.5687 -1.2729 1.3488
H 1.2463 -1.6217 -0.3641
H 1.0051 -3.8412 0.1397
H -0.6008 -3.7309 0.4066
H -2.2993 -2.4306 -1.3308
H -1.2173 -3.2813 -5.2163
H 1.1771 -2.8842 -4.6273

## CO[C@@H]1S[C@@H](S(N)(=O)=O)NC[C@]1(C)N[C@H](N)c1cnccn1, C11H20N6O3S2

Rotational constants (GHz): 0.599, 0.140, 0.133

42
CO[C@@H]1S[C@@H](S(N)(=O)=O)NC[C@]1(C)N[C@H](N)c1cnccn1
C -0.9040 1.2856 2.6394
O -0.2518 1.0291 1.4061
C -0.3676 -0.2954 0.9854
S 0.8717 -1.3028 1.9079
C 0.5801 -2.8835 1.1027
S -0.8659 -3.7476 1.7948
N -0.3808 -4.0534 3.3308
O -0.9378 -5.0128 1.1262
O -1.9964 -2.8671 1.8052
N 0.5278 -2.7831 -0.3242
C -0.4826 -1.8866 -0.8858
C -0.1981 -0.4152 -0.5416
C -1.3128 0.4076 -1.1858
N 1.1155 -0.1352 -1.1153
C 1.8380 1.1258 -1.0140
N 2.3715 1.4282 0.3000
C 1.0445 2.2514 -1.6647
C 0.7191 2.1745 -3.0252
N 0.0284 3.1174 -3.6535
C -0.3420 4.1625 -2.9025
C 0.0008 4.2593 -1.5649
N 0.7029 3.3081 -0.9367
H -0.4604 0.7037 3.4492
H -0.7804 2.3450 2.8415
H -1.9671 1.0463 2.5660
H -1.3548 -0.6872 1.2456
H 1.4097 -3.5277 1.3942
H -0.5114 -5.0266 3.5652
H -0.7804 -3.4152 4.0024
H 0.4604 -3.7067 -0.7314
H -0.4298 -1.9860 -1.9683
H -1.4969 -2.1354 -0.5594
H -1.2520 1.4576 -0.9140
H -1.2613 0.3153 -2.2695
H -2.2801 0.0312 -0.8495
H 1.7422 -0.8796 -0.8347
H 2.7090 0.9734 -1.6589
H 3.0430 2.1817 0.2154
H 1.6251 1.7678 0.8942
H 1.0263 1.3126 -3.6040
H -0.9137 4.9408 -3.3893
H -0.2878 5.1220 -0.9791